Computed positions (bohr), molecules relaxed and distorted. Atoms in the order of the SMILES, hydrogens last

## C=C(C)C=C=C[Si](C)(C)C

0.2395 hartree higher:
C1: at (4.544, -5.997, -3.011)
C2: at (3.519, -3.816, -2.243)
C3: at (3.233, -1.215, -3.856)
C4: at (2.591, -3.327, 0.226)
C5: at (2.360, -0.890, 1.318)
C6: at (1.360, 1.377, 1.699)
Si7: at (-2.303, 1.973, 1.526)
C8: at (-3.866, -0.300, 0.202)
C9: at (-3.310, 2.487, 4.894)
C10: at (-2.372, 5.111, 0.137)
H11: at (4.192, -7.556, -1.845)
H12: at (4.507, -6.234, -4.975)
H13: at (4.029, -1.794, -6.003)
H14: at (4.716, 0.034, -3.557)
H15: at (1.563, -0.519, -4.259)
H16: at (3.094, -4.545, 1.218)
H17: at (2.724, 2.497, 2.971)
H18: at (-3.207, -0.257, -2.088)
H19: at (-5.993, -0.006, -0.503)
H20: at (-3.530, -2.316, 1.053)
H21: at (-3.411, 0.697, 6.110)
H22: at (-4.990, 3.030, 5.033)
H23: at (-2.386, 3.884, 5.799)
H24: at (-1.657, 4.914, -1.804)
H25: at (-1.304, 6.344, 1.003)
H26: at (-4.383, 5.620, 0.086)

Relaxed:
C1: at (4.311, -5.938, -3.025)
C2: at (3.570, -3.619, -2.324)
C3: at (3.462, -1.452, -4.142)
C4: at (2.814, -3.138, 0.296)
C5: at (2.116, -0.908, 1.153)
C6: at (1.301, 1.281, 1.954)
Si7: at (-2.116, 2.165, 1.769)
C8: at (-3.846, -0.374, 0.053)
C9: at (-3.379, 2.545, 5.042)
C10: at (-2.383, 5.231, 0.039)
H11: at (4.373, -7.478, -1.684)
H12: at (4.874, -6.330, -4.949)
H13: at (4.095, -2.034, -6.010)
H14: at (4.643, 0.108, -3.494)
H15: at (1.538, -0.724, -4.291)
H16: at (2.852, -4.719, 1.598)
H17: at (2.673, 2.598, 2.735)
H18: at (-3.113, -0.606, -1.858)
H19: at (-5.853, 0.081, -0.085)
H20: at (-3.665, -2.188, 1.017)
H21: at (-3.262, 0.773, 6.086)
H22: at (-5.354, 3.136, 5.005)
H23: at (-2.316, 3.968, 6.089)
H24: at (-1.644, 5.068, -1.877)
H25: at (-1.332, 6.721, 0.999)
H26: at (-4.352, 5.831, -0.085)

## C=CCC(=O)CCC(=O)C(=C)C

0.0209 hartree higher:
C1: at (-7.286, 0.552, -3.607)
C2: at (-5.577, -1.167, -3.883)
C3: at (-2.828, -0.624, -4.194)
C4: at (-1.219, -1.997, -2.345)
O5: at (-1.970, -3.443, -0.645)
C6: at (1.589, -1.594, -2.600)
C7: at (2.975, -1.536, -0.021)
C8: at (2.095, 0.820, 1.415)
O9: at (0.630, 2.229, 0.601)
C10: at (3.052, 1.258, 3.977)
C11: at (4.711, -0.369, 5.072)
C12: at (2.139, 3.542, 5.334)
H13: at (-9.292, 0.072, -3.349)
H14: at (-6.896, 2.523, -3.413)
H15: at (-6.152, -3.211, -3.952)
H16: at (-2.177, -1.121, -6.031)
H17: at (-2.555, 1.397, -3.954)
H18: at (2.086, 0.183, -3.659)
H19: at (2.420, -3.189, -3.767)
H20: at (2.417, -3.257, 1.076)
H21: at (4.982, -1.481, -0.242)
H22: at (5.473, -2.016, 4.145)
H23: at (5.579, -0.004, 6.950)
H24: at (2.639, 5.222, 4.268)
H25: at (0.114, 3.413, 5.514)
H26: at (2.951, 3.724, 7.273)

Relaxed:
C1: at (-7.354, 0.553, -3.551)
C2: at (-5.585, -1.204, -3.892)
C3: at (-2.840, -0.620, -4.184)
C4: at (-1.172, -1.985, -2.309)
O5: at (-2.007, -3.367, -0.689)
C6: at (1.654, -1.585, -2.592)
C7: at (2.946, -1.520, -0.033)
C8: at (2.103, 0.775, 1.460)
O9: at (0.586, 2.252, 0.559)
C10: at (3.125, 1.228, 4.042)
C11: at (4.801, -0.358, 5.075)
C12: at (2.153, 3.533, 5.363)
H13: at (-9.321, 0.052, -3.354)
H14: at (-6.868, 2.536, -3.444)
H15: at (-6.113, -3.180, -3.952)
H16: at (-2.166, -1.125, -6.075)
H17: at (-2.476, 1.399, -3.956)
H18: at (2.014, 0.142, -3.649)
H19: at (2.381, -3.167, -3.704)
H20: at (2.464, -3.214, 1.037)
H21: at (4.998, -1.483, -0.238)
H22: at (5.469, -2.018, 4.097)
H23: at (5.540, -0.023, 6.951)
H24: at (2.583, 5.227, 4.274)
H25: at (0.105, 3.449, 5.537)
H26: at (2.987, 3.702, 7.233)

## O=CC(=O)C1CCC1

Relaxed:
O1: at (-5.609, 0.131, -0.047)
C2: at (-4.560, -1.021, -1.709)
C3: at (-1.726, -0.827, -2.200)
O4: at (-0.866, -2.034, -3.945)
C5: at (-0.221, 0.753, -0.419)
C6: at (2.651, 0.950, -0.815)
C7: at (2.988, 0.676, 2.074)
C8: at (0.302, -0.459, 2.215)
H9: at (-5.561, -2.299, -3.016)
H10: at (-1.134, 2.582, -0.170)
H11: at (3.342, -0.701, -1.830)
H12: at (3.367, 2.651, -1.715)
H13: at (4.540, -0.487, 2.748)
H14: at (3.064, 2.511, 2.999)
H15: at (-0.930, 0.096, 3.757)
H16: at (0.351, -2.512, 2.075)

0.0347 hartree higher:
O1: at (-5.477, 0.234, -0.152)
C2: at (-4.573, -1.029, -1.712)
C3: at (-1.639, -0.953, -2.212)
O4: at (-0.834, -1.917, -3.966)
C5: at (-0.104, 0.813, -0.283)
C6: at (2.595, 0.949, -0.842)
C7: at (2.985, 0.634, 2.080)
C8: at (0.220, -0.547, 2.210)
H9: at (-5.527, -2.235, -3.060)
H10: at (-1.156, 2.736, -0.235)
H11: at (3.340, -0.679, -1.972)
H12: at (3.268, 2.723, -1.735)
H13: at (4.625, -0.546, 2.833)
H14: at (3.021, 2.584, 2.913)
H15: at (-0.924, 0.034, 3.769)
H16: at (0.297, -2.498, 2.088)

## C=C[C@H](S)O/C=C\Br

0.0563 hartree higher:
C1: at (-0.868, 4.090, -1.568)
C2: at (-0.536, 3.419, 0.831)
C3: at (0.060, 0.610, 1.691)
S4: at (3.077, 0.644, 3.328)
O5: at (-0.043, -0.734, -0.605)
C6: at (0.068, -3.433, -0.086)
C7: at (-0.389, -5.019, -1.608)
Br8: at (-1.389, -4.123, -5.107)
H9: at (-1.305, 6.059, -1.943)
H10: at (-0.728, 2.675, -2.883)
H11: at (-0.695, 4.965, 2.270)
H12: at (-1.425, 0.272, 3.030)
H13: at (4.508, 1.796, 1.749)
H14: at (0.562, -4.023, 1.833)
H15: at (-0.435, -6.956, -1.256)

Relaxed:
C1: at (-0.897, 4.088, -1.541)
C2: at (-0.551, 3.410, 0.856)
C3: at (-0.003, 0.771, 1.693)
S4: at (2.975, 0.619, 3.424)
O5: at (-0.070, -0.830, -0.439)
C6: at (0.007, -3.337, 0.056)
C7: at (-0.478, -5.063, -1.703)
Br8: at (-1.364, -4.200, -5.022)
H9: at (-1.266, 6.038, -2.013)
H10: at (-0.825, 2.720, -3.052)
H11: at (-0.623, 4.784, 2.369)
H12: at (-1.404, 0.154, 3.082)
H13: at (4.327, 1.807, 1.649)
H14: at (0.543, -3.905, 1.948)
H15: at (-0.372, -7.055, -1.309)

## O[C@@H]1CC[C@@H](Br)CC1

0.0132 hartree higher:
O1: at (1.738, 2.642, -2.482)
C2: at (2.258, 0.309, -1.228)
C3: at (0.370, -1.729, -1.992)
C4: at (-2.311, -1.047, -1.189)
C5: at (-2.487, -0.439, 1.610)
Br6: at (-2.016, -3.553, 3.607)
C7: at (-0.560, 1.534, 2.400)
C8: at (2.114, 0.840, 1.588)
H9: at (1.884, 2.367, -4.267)
H10: at (4.171, -0.314, -1.703)
H11: at (0.931, -3.512, -1.119)
H12: at (0.440, -2.009, -4.036)
H13: at (-3.625, -2.554, -1.677)
H14: at (-2.836, 0.452, -2.076)
H15: at (-4.389, 0.140, 2.118)
H16: at (-0.646, 1.837, 4.433)
H17: at (-1.109, 3.300, 1.478)
H18: at (3.412, 2.370, 2.053)
H19: at (2.737, -0.842, 2.604)

Relaxed:
O1: at (1.738, 2.642, -2.482)
C2: at (2.258, 0.309, -1.228)
C3: at (0.370, -1.729, -1.992)
C4: at (-2.311, -1.047, -1.189)
C5: at (-2.487, -0.439, 1.610)
Br6: at (-2.016, -3.553, 3.607)
C7: at (-0.560, 1.534, 2.400)
C8: at (2.114, 0.840, 1.588)
H9: at (1.884, 2.367, -4.267)
H10: at (4.171, -0.314, -1.703)
H11: at (0.931, -3.512, -1.119)
H12: at (0.440, -2.009, -4.036)
H13: at (-3.625, -2.554, -1.677)
H14: at (-2.908, 0.655, -2.197)
H15: at (-4.389, 0.140, 2.118)
H16: at (-0.646, 1.837, 4.433)
H17: at (-1.109, 3.300, 1.478)
H18: at (3.412, 2.370, 2.053)
H19: at (2.737, -0.842, 2.604)

## CC(=O)O[C@H](CC=O)CP(C)C

0.0119 hartree higher:
C1: at (-3.713, 0.337, -5.734)
C2: at (-3.268, 1.731, -3.351)
O3: at (-4.323, 3.652, -2.795)
O4: at (-1.711, 0.473, -1.859)
C5: at (-1.116, 1.673, 0.591)
C6: at (0.717, 3.929, 0.196)
C7: at (1.149, 5.428, 2.539)
O8: at (0.203, 5.138, 4.575)
C9: at (-0.078, -0.474, 2.278)
P10: at (2.874, -1.935, 1.086)
C11: at (1.523, -4.459, -0.836)
C12: at (3.521, -3.880, 4.048)
H13: at (-4.348, -1.623, -5.338)
H14: at (-1.950, 0.259, -6.855)
H15: at (-5.121, 1.308, -6.853)
H16: at (-2.884, 2.399, 1.337)
H17: at (-0.028, 5.104, -1.267)
H18: at (2.562, 3.132, -0.460)
H19: at (2.511, 6.916, 2.288)
H20: at (-1.578, -1.854, 2.503)
H21: at (0.415, 0.430, 4.082)
H22: at (0.028, -5.584, 0.152)
H23: at (0.849, -3.731, -2.589)
H24: at (2.953, -5.887, -1.336)
H25: at (1.873, -4.875, 4.698)
H26: at (4.058, -2.595, 5.545)
H27: at (5.003, -5.142, 3.688)

Relaxed:
C1: at (-3.722, 0.336, -5.768)
C2: at (-3.313, 1.740, -3.340)
O3: at (-4.313, 3.701, -2.763)
O4: at (-1.646, 0.512, -1.859)
C5: at (-1.102, 1.661, 0.564)
C6: at (0.723, 3.839, 0.173)
C7: at (1.153, 5.413, 2.493)
O8: at (0.153, 5.056, 4.513)
C9: at (-0.097, -0.432, 2.247)
P10: at (2.838, -1.982, 1.134)
C11: at (1.527, -4.527, -0.826)
C12: at (3.497, -3.811, 4.009)
H13: at (-4.316, -1.592, -5.369)
H14: at (-1.954, 0.244, -6.812)
H15: at (-5.143, 1.304, -6.881)
H16: at (-2.866, 2.392, 1.330)
H17: at (-0.008, 5.112, -1.280)
H18: at (2.556, 3.155, -0.493)
H19: at (2.477, 7.004, 2.240)
H20: at (-1.570, -1.852, 2.531)
H21: at (0.317, 0.407, 4.084)
H22: at (0.028, -5.547, 0.156)
H23: at (0.774, -3.737, -2.568)
H24: at (3.035, -5.848, -1.303)
H25: at (1.836, -4.854, 4.651)
H26: at (4.118, -2.549, 5.509)
H27: at (5.015, -5.149, 3.629)

## CP(C)(=O)/C=C/C#N

Relaxed:
C1: at (2.461, -0.510, 2.976)
P2: at (1.459, -0.360, -0.268)
C3: at (2.442, 2.701, -1.366)
O4: at (2.288, -2.496, -1.852)
C5: at (-1.933, -0.140, -0.091)
C6: at (-3.304, -1.845, -1.360)
C7: at (-6.008, -1.823, -1.336)
N8: at (-8.197, -1.816, -1.324)
H9: at (1.693, 1.055, 4.073)
H10: at (1.830, -2.293, 3.780)
H11: at (4.515, -0.441, 3.032)
H12: at (4.496, 2.793, -1.312)
H13: at (1.816, 2.941, -3.308)
H14: at (1.660, 4.206, -0.198)
H15: at (-2.847, 1.331, 1.004)
H16: at (-2.371, -3.304, -2.449)

0.0055 hartree higher:
C1: at (2.461, -0.510, 2.976)
P2: at (1.459, -0.360, -0.268)
C3: at (2.442, 2.701, -1.366)
O4: at (2.288, -2.496, -1.852)
C5: at (-1.933, -0.140, -0.091)
C6: at (-3.304, -1.845, -1.360)
C7: at (-6.008, -1.823, -1.336)
N8: at (-8.197, -1.816, -1.324)
H9: at (1.693, 1.055, 4.073)
H10: at (1.830, -2.293, 3.780)
H11: at (4.353, -0.448, 3.027)
H12: at (4.496, 2.793, -1.312)
H13: at (1.816, 2.941, -3.308)
H14: at (1.660, 4.206, -0.198)
H15: at (-2.847, 1.331, 1.004)
H16: at (-2.371, -3.304, -2.449)